Relaxed molecules: computed positions (Å); atoms in the order of the SMILES, hydrogens last

Cl[C@H](CCc1ccco1)C1CC1

25
Cl[C@H](CCc1ccco1)C1CC1
Cl 1.917 1.849 0.168
C 0.273 1.117 0.359
C -0.447 1.124 -0.977
C 0.247 0.300 -2.061
C 0.446 -1.114 -1.658
C 1.544 -1.868 -1.403
C 1.069 -3.163 -1.009
C -0.281 -3.093 -1.050
O -0.685 -1.851 -1.441
C -0.477 1.849 1.425
C -0.202 1.527 2.860
C -1.486 1.070 2.224
H 0.467 0.093 0.679
H -1.447 0.722 -0.800
H -0.561 2.156 -1.315
H 1.224 0.727 -2.283
H -0.347 0.342 -2.975
H 2.565 -1.537 -1.482
H 1.653 -4.023 -0.735
H -1.066 -3.798 -0.848
H -0.721 2.876 1.186
H -0.246 2.331 3.577
H 0.554 0.780 3.056
H -1.590 0.018 2.001
H -2.401 1.568 2.505

Aromatic bonds: C5:C6, C5:O9, C6:C7, C7:C8, C8:O9

C#C[C@H](C=O)/C=C\F

13
C#C[C@H](C=O)/C=C\F
C 2.095 -0.630 1.573
C 1.174 -0.170 0.948
C 0.006 0.365 0.243
C -1.116 0.541 1.265
O -2.223 0.095 1.127
C -0.415 -0.499 -0.907
C -0.404 -0.099 -2.168
F -0.004 1.136 -2.516
H 2.920 -1.032 2.107
H 0.254 1.366 -0.121
H -0.827 1.115 2.161
H -0.757 -1.501 -0.698
H -0.704 -0.692 -3.017

Double bonds: C4=O5, C6=C7
Triple bond: C1#C2